**Bond lengths and angles of CC(=O)NCN(C=O)Cc1ccc(C#N)cc1, calculated (gas phase, atoms numbered as in the SMILES, hydrogens last)**

bond,length (Å)
C1-C2,1.506
C2=O3,1.222
C2-N4,1.359
N4-C5,1.442
C5-N6,1.450
N6-C7,1.356
C7=O8,1.217
N6-C9,1.457
C9-C10,1.506
C10:C11,1.393
C11:C12,1.390
C12:C13,1.394
C13-C14,1.435
C14#N15,1.158
C13:C16,1.398
C16:C17,1.385
C17:C10,1.395

angle,value (degrees)
C1-C2-O3,122.1
C1-C2-N4,115.9
O3-C2-N4,122.0
C2-N4-C5,121.3
N4-C5-N6,113.4
C5-N6-C7,116.8
C5-N6-C9,119.7
C7-N6-C9,121.6
N6-C7-O8,123.9
N6-C9-C10,112.1
C9-C10-C11,120.2
C9-C10-C17,120.3
C11-C10-C17,119.6
C10-C11-C12,120.3